## Vibrations, calculated (isolated molecules, harmonic)

### O=C(N[C@@H]1C[C@H]2CCS[C@@H]2C1)c1ccccc1, C14H17NOS

Frequencies (harmonic, cm-1): 20, 30, 47, 67, 99, 122, 169, 199, 207, 246, 288, 334, 385, 410, 425, 430, 451, 472, 492, 534, 556, 625, 627, 680, 690, 703, 723, 793, 812, 835, 843, 864, 886, 902, 929, 947, 965, 974, 995, 1009, 1012, 1018, 1045, 1055, 1068, 1097, 1099, 1102, 1132, 1142, 1166, 1175, 1193, 1199, 1202, 1220, 1268, 1276, 1288, 1294, 1300, 1322, 1329, 1334, 1350, 1351, 1362, 1396, 1412, 1480, 1490, 1493, 1499, 1507, 1520, 1547, 1629, 1653, 1727, 2991, 3024, 3041, 3046, 3055, 3072, 3097, 3101, 3123, 3125, 3131, 3178, 3187, 3197, 3207, 3213, 3646
Zero-point energy: 180.1 kcal/mol
Entropy at 298.15 K (vibrations below 60 cm^-1 counted as 60): 517.2 J/(mol K)
Rotational constants (GHz): 1.126, 0.168, 0.161

### O=C(N[C@@H]1C[C@H]2CCS[C@H]2C1)c1ccccc1, C14H17NOS

Frequencies (harmonic, cm-1): 26, 33, 48, 61, 90, 111, 171, 216, 225, 260, 330, 352, 388, 411, 419, 447, 459, 464, 492, 550, 625, 632, 650, 692, 702, 707, 722, 763, 812, 819, 862, 864, 871, 906, 914, 947, 951, 971, 996, 1012, 1013, 1017, 1018, 1047, 1062, 1080, 1097, 1104, 1122, 1136, 1174, 1177, 1182, 1194, 1200, 1219, 1246, 1263, 1292, 1296, 1306, 1313, 1324, 1331, 1345, 1351, 1359, 1371, 1413, 1480, 1484, 1486, 1497, 1506, 1522, 1551, 1629, 1652, 1727, 3003, 3041, 3045, 3056, 3070, 3089, 3096, 3099, 3108, 3113, 3127, 3178, 3186, 3196, 3206, 3214, 3635
Zero-point energy: 180.2 kcal/mol
Entropy at 298.15 K (vibrations below 60 cm^-1 counted as 60): 514.6 J/(mol K)
Rotational constants (GHz): 1.324, 0.175, 0.167

### OB(O)/C=C/[C@@H](O)c1ccco1, C7H9BO4

Frequencies (harmonic, cm-1): 33, 50, 64, 110, 121, 142, 192, 251, 316, 337, 419, 452, 493, 515, 552, 584, 609, 649, 718, 738, 751, 824, 847, 879, 881, 899, 933, 1012, 1020, 1027, 1032, 1037, 1070, 1102, 1183, 1218, 1237, 1257, 1283, 1326, 1342, 1391, 1416, 1422, 1432, 1551, 1647, 1686, 3069, 3121, 3160, 3258, 3269, 3292, 3818, 3862, 3894
Zero-point energy: 101.2 kcal/mol
Entropy at 298.15 K (vibrations below 60 cm^-1 counted as 60): 455.3 J/(mol K)
Rotational constants (GHz): 1.536, 0.510, 0.423

### OB(O)/C=C\[C@@H](O)c1ccco1, C7H9BO4

Frequencies (harmonic, cm-1): 32, 48, 89, 116, 162, 211, 230, 310, 313, 358, 444, 452, 465, 588, 608, 611, 653, 676, 746, 752, 792, 826, 840, 857, 882, 898, 946, 993, 1022, 1026, 1038, 1083, 1105, 1141, 1173, 1226, 1238, 1248, 1269, 1319, 1344, 1407, 1428, 1438, 1452, 1552, 1642, 1664, 3054, 3141, 3166, 3263, 3276, 3295, 3662, 3804, 3857
Zero-point energy: 101.8 kcal/mol
Entropy at 298.15 K (vibrations below 60 cm^-1 counted as 60): 439.9 J/(mol K)
Rotational constants (GHz): 2.787, 0.432, 0.389

### C[C@@H]1CCNC[C@@H]1CC[C@@H]1CCNC1, C12H24N2

Frequencies (harmonic, cm-1): 34, 48, 67, 75, 128, 161, 181, 201, 235, 268, 294, 303, 344, 399, 418, 438, 476, 505, 540, 587, 610, 686, 734, 795, 805, 813, 835, 857, 894, 898, 929, 942, 954, 978, 986, 993, 996, 1010, 1038, 1047, 1057, 1078, 1110, 1118, 1127, 1144, 1152, 1172, 1182, 1189, 1213, 1234, 1238, 1258, 1279, 1289, 1293, 1305, 1315, 1324, 1342, 1346, 1353, 1363, 1372, 1380, 1383, 1395, 1404, 1412, 1421, 1434, 1469, 1480, 1487, 1489, 1494, 1497, 1501, 1504, 1512, 1516, 1522, 1523, 2938, 2948, 3008, 3012, 3015, 3021, 3022, 3024, 3035, 3038, 3040, 3054, 3057, 3062, 3069, 3079, 3082, 3090, 3101, 3108, 3113, 3118, 3517, 3532
Zero-point energy: 223.4 kcal/mol
Entropy at 298.15 K (vibrations below 60 cm^-1 counted as 60): 494.3 J/(mol K)
Rotational constants (GHz): 1.339, 0.322, 0.308

### C[C@@H]1CCNC[C@@H]1CC[C@H]1CCNC1, C12H24N2

Frequencies (harmonic, cm-1): 24, 37, 57, 82, 109, 147, 186, 196, 234, 244, 260, 315, 326, 392, 412, 420, 444, 504, 569, 611, 638, 684, 768, 774, 792, 798, 835, 856, 863, 890, 916, 936, 954, 964, 980, 1002, 1010, 1012, 1014, 1050, 1060, 1071, 1095, 1114, 1127, 1129, 1146, 1162, 1187, 1200, 1223, 1233, 1257, 1268, 1274, 1290, 1300, 1316, 1320, 1321, 1336, 1348, 1356, 1360, 1366, 1372, 1388, 1393, 1403, 1406, 1413, 1416, 1469, 1482, 1487, 1494, 1496, 1497, 1500, 1501, 1503, 1506, 1513, 1522, 2987, 2997, 3003, 3005, 3016, 3019, 3019, 3026, 3027, 3029, 3036, 3044, 3056, 3060, 3073, 3087, 3092, 3093, 3100, 3103, 3105, 3114, 3506, 3513
Zero-point energy: 223.1 kcal/mol
Entropy at 298.15 K (vibrations below 60 cm^-1 counted as 60): 499.4 J/(mol K)
Rotational constants (GHz): 1.327, 0.296, 0.283